Enthalpies of isomers, calculated (isolated molecules, 298.15 K, from a machine-learned potential, ±0.9 kJ/mol)

**C16H18N4O3**

isomer                                                       enthalpy above the lowest of these (kJ/mol)
N#C[C@@H](COc1cnc2c(n1)CCN2)C(=O)O[C@@H]1[C@@H]2CCC[C@@H]21  0.0
N#C[C@@H](COc1cnc2c(n1)CCN2)C(=O)O[C@H]1[C@@H]2CCC[C@@H]21   6.4

**C7H9ClO2S**

isomer                        enthalpy above the lowest of these (kJ/mol)
C[S@@](=O)[C@@H](Cl)Cc1ccco1  0.0
C[S@@](=O)[C@H](Cl)Cc1ccco1   1.9

**C6H8O3S**

isomer                   enthalpy above the lowest of these (kJ/mol)
O=C(/C=C\S)OC[C@@H]1CO1  0.0
O=C(/C=C/S)OC[C@@H]1CO1  6.3

**C7H16OSSi**

isomer                         enthalpy above the lowest of these (kJ/mol)
C/C(=C\[S@@](C)=O)[Si](C)(C)C  0.0
C/C(=C/[S@@](C)=O)[Si](C)(C)C  3.0